## Conformers, calculated (isolated molecules, atoms numbered as in the SMILES, hydrogens last, machine-learned potential, ±0.4 kJ/mol)

### NC1=C[C@@H]([C@H]2CO2)C1

{"conformer": "1", "shape": "H9-N1-C2-C3 -153°; C3-C4-C5-C6 -24°", "energy_above_the_lowest_kj_per_mol": 0.00}
{"conformer": "2", "shape": "H9-N1-C2-C3 153°; C3-C4-C5-C6 -157°", "energy_above_the_lowest_kj_per_mol": 0.05}
{"conformer": "3", "shape": "H9-N1-C2-C3 154°; C3-C4-C5-C6 74°", "energy_above_the_lowest_kj_per_mol": 3.15}

17
NC1=C[C@@H]([C@H]2CO2)C1 conformer 1, 0.00 kJ/mol
N 0.581 -0.579 2.743
C 0.362 -0.556 1.381
C -0.679 -0.776 0.559
C 0.166 -0.632 -0.690
C -0.128 0.505 -1.625
C -1.439 1.146 -1.696
O -0.349 1.784 -1.025
C 1.371 -0.375 0.278
H 1.323 0.025 3.052
H -0.247 -0.475 3.306
H -1.723 -1.003 0.715
H 0.284 -1.546 -1.278
H 0.502 0.554 -2.509
H -2.226 0.797 -1.039
H -1.756 1.628 -2.612
H 1.795 0.626 0.196
H 2.163 -1.123 0.242

17
NC1=C[C@@H]([C@H]2CO2)C1 conformer 2, 0.05 kJ/mol
N 1.266 2.276 -1.560
C 0.695 1.402 -0.656
C -0.442 1.347 0.061
C -0.134 -0.035 0.607
C -1.055 -1.135 0.187
C -1.204 -2.360 0.970
O -2.209 -1.342 1.007
C 1.188 0.045 -0.228
H 2.271 2.250 -1.589
H 0.913 3.218 -1.521
H -1.280 2.012 0.201
H 0.025 -0.089 1.686
H -1.264 -1.181 -0.878
H -0.635 -2.469 1.886
H -1.504 -3.279 0.484
H 1.267 -0.697 -1.024
H 2.102 0.036 0.366

17
NC1=C[C@@H]([C@H]2CO2)C1 conformer 3, 3.15 kJ/mol
N 1.605 -2.140 -0.613
C 0.929 -0.937 -0.646
C -0.103 -0.419 -1.336
C -0.084 0.881 -0.546
C -1.324 1.182 0.244
C -1.676 0.487 1.477
O -1.165 1.826 1.514
C 1.121 0.270 0.235
H 2.555 -2.078 -0.290
H 1.525 -2.700 -1.446
H -0.721 -0.774 -2.147
H 0.194 1.765 -1.123
H -2.146 1.587 -0.339
H -1.012 -0.270 1.874
H -2.718 0.391 1.754
H 2.057 0.808 0.086
H 0.962 0.125 1.302

### FCc1cc(C(F)F)n[nH]1

{"conformer": "1", "shape": "F1-C2-C3-C4 138°; C4-C5-C6-F7 61°", "energy_above_the_lowest_kj_per_mol": 0.00}
{"conformer": "2", "shape": "F1-C2-C3-C4 -169°; C4-C5-C6-F7 -56°", "energy_above_the_lowest_kj_per_mol": 0.39}

15
FCc1cc(C(F)F)n[nH]1 conformer 1, 0.00 kJ/mol
F 2.537 1.779 -1.176
C 2.134 0.451 -1.209
C 0.912 0.277 -0.384
C -0.245 -0.434 -0.600
C -0.996 -0.238 0.577
C -2.339 -0.764 0.925
F -2.331 -2.124 0.934
F -3.252 -0.394 -0.012
N -0.365 0.540 1.447
N 0.798 0.827 0.849
H 1.933 0.173 -2.240
H 2.965 -0.143 -0.829
H -0.513 -1.005 -1.470
H -2.671 -0.410 1.898
H 1.434 1.467 1.288

15
FCc1cc(C(F)F)n[nH]1 conformer 2, 0.39 kJ/mol
F -1.612 -2.261 1.812
C -0.290 -1.955 1.526
C -0.253 -0.768 0.625
C 0.762 -0.190 -0.101
C 0.153 0.925 -0.709
C 0.753 1.931 -1.621
F 1.839 2.511 -1.043
F 1.200 1.337 -2.761
N -1.131 1.031 -0.393
N -1.351 -0.006 0.425
H 0.166 -2.821 1.052
H 0.211 -1.753 2.472
H 1.784 -0.513 -0.183
H 0.041 2.707 -1.890
H -2.270 -0.174 0.791

### C[C@@H]1CC[C@@H](/C=N/[C@H]2NCC[C@H](C(N)=O)S2)O1

{"conformer": "1", "shape": "C4-C5-C6-N7 -105°; C6-N7-C8-N9 136°; C11-C12-C13-N14 -156°; C12-C13-N14-H35 9°; N7 on C8 equatorial; C13 on C12 axial", "energy_above_the_lowest_kj_per_mol": 0.00}
{"conformer": "2", "shape": "C4-C5-C6-N7 -17°; C6-N7-C8-N9 130°; C11-C12-C13-N14 -153°; C12-C13-N14-H35 -176°; N7 on C8 equatorial; C13 on C12 axial", "energy_above_the_lowest_kj_per_mol": 0.23}
{"conformer": "3", "shape": "C4-C5-C6-N7 -109°; C6-N7-C8-N9 131°; C11-C12-C13-N14 -77°; C12-C13-N14-H35 178°; hydrogen bond N14-H···N9 2.09 Å", "energy_above_the_lowest_kj_per_mol": 19.43}

### C[C@@H]1CC[C@@H](/C=N\[C@@H]2NCC[C@H](C(N)=O)S2)O1

{"conformer": "1", "shape": "C4-C5-C6-N7 -74°; C6-N7-C8-N9 -128°; C11-C12-C13-N14 -165°; C12-C13-N14-H35 173°; N7 on C8 axial; C13 on C12 axial", "energy_above_the_lowest_kj_per_mol": 0.00}
{"conformer": "2", "shape": "C4-C5-C6-N7 -88°; C6-N7-C8-N9 -89°; C11-C12-C13-N14 -100°; C12-C13-N14-H35 175°; N7 on C8 axial; C13 on C12 axial; hydrogen bond N14-H···N7 1.97 Å", "energy_above_the_lowest_kj_per_mol": 0.06}
{"conformer": "3", "shape": "C4-C5-C6-N7 125°; C6-N7-C8-N9 -104°; C11-C12-C13-N14 -167°; C12-C13-N14-H35 29°; N7 on C8 axial; C13 on C12 axial", "energy_above_the_lowest_kj_per_mol": 5.25}
{"conformer": "4", "shape": "C4-C5-C6-N7 -177°; C6-N7-C8-N9 -141°; C11-C12-C13-N14 -164°; C12-C13-N14-H35 25°; N7 on C8 axial; C13 on C12 axial", "energy_above_the_lowest_kj_per_mol": 6.82}

### C[C@@H]1CC[C@@H](/C=N\[C@H]2NCC[C@@H](C(N)=O)S2)O1

{"conformer": "1", "shape": "C4-C5-C6-N7 -104°; C6-N7-C8-N9 73°; C11-C12-C13-N14 165°; C12-C13-N14-H35 -173°", "energy_above_the_lowest_kj_per_mol": 0.00}
{"conformer": "2", "shape": "C4-C5-C6-N7 -111°; C6-N7-C8-N9 -58°; C11-C12-C13-N14 173°; C12-C13-N14-H35 -11°; N7 on C8 equatorial; C13 on C12 equatorial", "energy_above_the_lowest_kj_per_mol": 5.11}
{"conformer": "3", "shape": "C4-C5-C6-N7 111°; C6-N7-C8-N9 169°; C11-C12-C13-N14 152°; C12-C13-N14-H35 -172°", "energy_above_the_lowest_kj_per_mol": 8.67}
{"conformer": "4", "shape": "C4-C5-C6-N7 -91°; C6-N7-C8-N9 159°; C11-C12-C13-N14 171°; C12-C13-N14-H35 -14°; N7 on C8 equatorial; C13 on C12 equatorial", "energy_above_the_lowest_kj_per_mol": 8.81}
{"conformer": "5", "shape": "C4-C5-C6-N7 -148°; C6-N7-C8-N9 91°; C11-C12-C13-N14 174°; C12-C13-N14-H35 -29°", "energy_above_the_lowest_kj_per_mol": 10.20}

### COc1ccc(/C=C\OP(=O)(O)O)cc1

{"conformer": "1", "shape": "C1-O2-C3-C4 -180°; C5-C6-C7-C8 180°; C7-C8-O9-P10 160°; C8-O9-P10-O11 39°; O9-P10-O12-H23 149°", "energy_above_the_lowest_kj_per_mol": 0.00}
{"conformer": "2", "shape": "C1-O2-C3-C4 1°; C5-C6-C7-C8 -180°; C7-C8-O9-P10 -162°; C8-O9-P10-O11 -40°; O9-P10-O12-H23 -152°", "energy_above_the_lowest_kj_per_mol": 0.08}
{"conformer": "3", "shape": "C1-O2-C3-C4 1°; C5-C6-C7-C8 5°; C7-C8-O9-P10 168°; C8-O9-P10-O11 -178°; O9-P10-O12-H23 169°", "energy_above_the_lowest_kj_per_mol": 3.71}
{"conformer": "4", "shape": "C1-O2-C3-C4 0°; C5-C6-C7-C8 8°; C7-C8-O9-P10 157°; C8-O9-P10-O11 -179°; O9-P10-O12-H23 158°", "energy_above_the_lowest_kj_per_mol": 3.92}
{"conformer": "5", "shape": "C1-O2-C3-C4 0°; C5-C6-C7-C8 -176°; C7-C8-O9-P10 164°; C8-O9-P10-O11 -179°; O9-P10-O12-H23 168°", "energy_above_the_lowest_kj_per_mol": 4.30}